Electron affinities of radicals, calculated (gas phase, 298.15 K, ±2 kJ/mol)

| radical | anion | electron affinity (kJ/mol) |
| --- | --- | --- |
| CS(=O)(=O)[C]1CCC(=O)C(CO)C1 | CS(=O)(=O)[C-]1CCC(=O)C(CO)C1 | 222.0 |
| CS(=O)(=O)C1CCC(=O)[C](CO)C1 | CS(=O)(=O)C1CCC(=O)[C-](CO)C1 | 237.3 |
| CS(=O)(=O)C1C[CH]C(=O)C(CO)C1 | CS(=O)(=O)C1C[CH-]C(=O)C(CO)C1 | 247.9 |
| [CH2]S(=O)(=O)C1CCC(=O)C(CO)C1 | [CH2-]S(=O)(=O)C1CCC(=O)C(CO)C1 | 254.6 |
| CS(=O)(=O)[CH]OC(=O)C[N+](=O)[O-] | CS(=O)(=O)[CH-]OC(=O)C[N+](=O)[O-] | 258.1 |
| [CH2]S(=O)(=O)COC(=O)C[N+](=O)[O-] | [CH2-]S(=O)(=O)COC(=O)C[N+](=O)[O-] | 278.4 |
| CS(=O)(=O)C1CCC(=O)C(C[O])C1 | CS(=O)(=O)C1CCC(=O)C(C[O-])C1 | 281.0 |
| [N-]=[N+]=NC(=O)[CH]C(=O)OCN | [N-]=[N+]=NC(=O)[CH-]C(=O)OCN | 308.8 |